Electron affinities of radicals (computed, gas phase, 298.15 K, machine-learned potential, ±0.6 kcal/mol)

radical: anion | electron affinity (kcal/mol)
Cc1cccc(S(=O)(=O)[N]CC(C)C)c1: Cc1cccc(S(=O)(=O)[N-]CC(C)C)c1 | 73.0